Calculated geometry and vibrations (isolated molecules, Å, at the energy minimum):

**Nc1nc(=O)[nH]cc1O, C4H5N3O2**

14
Nc1nc(=O)[nH]cc1O C4H5N3O2
N -0.976 -1.943 -0.590
C -0.617 -0.727 -0.137
N -1.494 -0.005 0.509
C -1.146 1.234 0.998
O -1.898 1.966 1.609
N 0.168 1.652 0.759
C 1.092 0.908 0.082
C 0.736 -0.301 -0.389
O 1.528 -1.173 -1.089
H -1.929 -2.228 -0.471
H -0.342 -2.482 -1.147
H 0.404 2.556 1.129
H 2.076 1.334 -0.044
H 2.399 -0.791 -1.218

Frequencies (harmonic, cm-1): 91, 136, 166, 210, 316, 335, 381, 386, 490, 540, 562, 591, 607, 753, 755, 782, 805, 864, 934, 1108, 1155, 1203, 1252, 1325, 1382, 1444, 1536, 1597, 1638, 1734, 1769, 3208, 3620, 3648, 3762, 3848
Zero-point energy: 269 kJ/mol
Entropy at 298.15 K (vibrations below 60 cm^-1 counted as 60): 371.8 J/(mol K)
Rotational constants (GHz): 3.265, 1.445, 1.002

**Nc1nc(=O)[nH]cc1OC(F)(F)F, C5H4F3N3O2**

17
Nc1nc(=O)[nH]cc1OC(F)(F)F C5H4F3N3O2
N -1.434 1.364 1.018
C -0.780 0.882 -0.051
N -0.721 1.612 -1.137
C -0.067 1.149 -2.252
O 0.055 1.762 -3.288
N 0.490 -0.146 -2.165
C 0.437 -0.911 -1.053
C -0.176 -0.420 0.042
O -0.327 -1.168 1.210
C 0.754 -1.195 2.027
F 1.797 -1.797 1.459
F 1.146 0.025 2.384
F 0.416 -1.867 3.108
H -1.881 2.258 0.932
H -1.554 0.812 1.844
H 0.952 -0.472 -2.997
H 0.893 -1.888 -1.081

Frequencies (harmonic, cm-1): 36, 60, 77, 110, 131, 207, 252, 325, 342, 387, 403, 463, 516, 538, 568, 593, 612, 621, 645, 690, 752, 773, 785, 824, 922, 931, 940, 1098, 1185, 1224, 1228, 1255, 1298, 1307, 1346, 1451, 1521, 1581, 1641, 1723, 1782, 3233, 3621, 3636, 3763
Zero-point energy: 283 kJ/mol
Entropy at 298.15 K (vibrations below 60 cm^-1 counted as 60): 444.3 J/(mol K)
Rotational constants (GHz): 1.802, 0.505, 0.434

**Nc1nc(=O)[nH]cc1[N+](=O)[O-], C4H4N4O3**

15
Nc1nc(=O)[nH]cc1[N+](=O)[O-] C4H4N4O3
N -1.826 1.194 0.406
C -0.816 0.525 -0.152
N -0.781 0.471 -1.467
C 0.210 -0.184 -2.132
O 0.316 -0.284 -3.331
N 1.210 -0.806 -1.326
C 1.201 -0.774 0.004
C 0.202 -0.117 0.656
N 0.239 -0.117 2.094
O 1.155 -0.709 2.646
O -0.651 0.478 2.701
H -1.893 1.264 1.405
H -2.493 1.613 -0.216
H 1.938 -1.284 -1.832
H 1.990 -1.271 0.545

Frequencies (harmonic, cm-1): 67, 76, 192, 239, 264, 364, 378, 379, 418, 468, 551, 613, 650, 650, 689, 738, 773, 778, 789, 857, 924, 995, 1093, 1144, 1224, 1295, 1329, 1374, 1459, 1484, 1552, 1592, 1625, 1704, 1792, 3239, 3589, 3619, 3736
Zero-point energy: 267 kJ/mol
Entropy at 298.15 K (vibrations below 60 cm^-1 counted as 60): 390.6 J/(mol K)
Rotational constants (GHz): 2.380, 0.855, 0.629

**C#CCNC(=O)NBr, C4H5BrN2O**

13
C#CCNC(=O)NBr C4H5BrN2O
C -0.076 -1.681 2.719
C -0.460 -0.940 1.852
C -0.900 -0.028 0.800
N 0.171 0.182 -0.156
C -0.105 0.790 -1.327
O -1.222 1.113 -1.683
N 0.993 1.136 -2.138
Br 2.524 0.064 -2.093
H 0.252 -2.338 3.486
H -1.219 0.918 1.241
H -1.759 -0.440 0.273
H 1.120 0.012 0.123
H 0.681 1.215 -3.097

Frequencies (harmonic, cm-1): 22, 66, 101, 148, 181, 257, 308, 371, 396, 480, 559, 647, 667, 684, 765, 834, 958, 999, 1042, 1159, 1255, 1277, 1334, 1395, 1514, 1561, 1759, 2188, 3049, 3101, 3463, 3572, 3650
Zero-point energy: 238 kJ/mol
Entropy at 298.15 K (vibrations below 60 cm^-1 counted as 60): 406.9 J/(mol K)
Rotational constants (GHz): 2.171, 0.704, 0.537

**C#CCNC(=O)NC#N, C5H5N3O**

14
C#CCNC(=O)NC#N C5H5N3O
C -0.451 -3.094 0.187
C 0.064 -2.086 0.598
C 0.700 -0.853 1.068
N 0.530 0.251 0.142
C -0.470 1.142 0.340
O -1.170 1.219 1.322
N -0.645 2.061 -0.714
C 0.056 2.038 -1.850
N 0.703 1.957 -2.810
H -0.913 -3.981 -0.168
H 1.763 -1.022 1.224
H 0.262 -0.544 2.015
H 0.951 0.179 -0.769
H -1.380 2.734 -0.584

Frequencies (harmonic, cm-1): 25, 48, 97, 134, 225, 275, 312, 354, 397, 461, 522, 549, 560, 652, 680, 706, 757, 880, 945, 1050, 1127, 1167, 1279, 1311, 1393, 1430, 1479, 1579, 1806, 2182, 2296, 3079, 3133, 3463, 3615, 3645
Zero-point energy: 261 kJ/mol
Entropy at 298.15 K (vibrations below 60 cm^-1 counted as 60): 402.7 J/(mol K)
Rotational constants (GHz): 2.691, 1.002, 0.819